# Computed vibrations of NC(N)(O)CF, C2H7FN2O (gas phase, harmonic)

Frequencies (harmonic, cm-1): 132, 232, 261, 317, 350, 398, 440, 474, 525, 609, 824, 872, 924, 965, 1022, 1068, 1102, 1195, 1241, 1301, 1342, 1413, 1462, 1506, 1652, 1656, 3070, 3139, 3507, 3512, 3597, 3602, 3812
Zero-point energy: 284 kJ/mol
Entropy at 298.15 K (vibrations below 60 cm^-1 counted as 60): 332.9 J/(mol K)
Rotational constants (GHz): 5.012, 2.772, 2.720